Enthalpies of homolysis, computed (isolated molecules, 298.15 K, ±0.6 kcal/mol):

N#CCCC(CBr)Cc1ccccc1:

bond: radicals formed; enthalpy of homolysis (kcal/mol)
- C-Br: [CH2]C(CCC#N)Cc1ccccc1 + [Br] (bromine atom); 72.9
- C-C: N#CCC[CH]CBr + [CH2]c1ccccc1 (benzyl radical); 75.7
- C-C: [CH2]C#N + [CH2]C(CBr)Cc1ccccc1; 84.4
- C-C: [CH2]CC#N + BrC[CH]Cc1ccccc1; 87.8
- C-H: N#CCCC([CH]c1ccccc1)CBr + [H] (hydrogen atom); 89.6
- C-C: N#CCC[CH]Cc1ccccc1 + [CH2]Br; 90.8
- C-H: N#C[CH]CC(CBr)Cc1ccccc1 + [H] (hydrogen atom); 93.0
- C-H: N#CCC[C](CBr)Cc1ccccc1 + [H] (hydrogen atom); 94.4
- C-H: N#CCCC([CH]Br)Cc1ccccc1 + [H] (hydrogen atom); 99.1
- C-H: N#CC[CH]C(CBr)Cc1ccccc1 + [H] (hydrogen atom); 100.3
- C-C: [CH2]C(CBr)CCC#N + [c]1ccccc1 (phenyl radical); 104.9
- C-H: N#CCCC(CBr)Cc1c[c]ccc1 + [H] (hydrogen atom); 112.6
- C-H: N#CCCC(CBr)Cc1cc[c]cc1 + [H] (hydrogen atom); 113.0
- C-H: N#CCCC(CBr)Cc1[c]cccc1 + [H] (hydrogen atom); 113.1
- C-C: [C]#N + [CH2]CC(CBr)Cc1ccccc1; 121.5

NC(=O)C(CCCl)CC1CC1:

- C-C: NC(=O)[CH]CCCl + [CH2]C1CC1; 82.3
- C-C: NC(=O)[CH]CC1CC1 + [CH2]CCl; 84.9
- C-Cl: [CH2]CC(CC1CC1)C(N)=O + [Cl] (chlorine atom); 86.4
- C-C: N[C]=O + ClCC[CH]CC1CC1; 88.3
- C-C: [CH2]C(CC1CC1)C(N)=O + [CH2]Cl; 91.0
- C-H: NC(=O)[C](CCCl)CC1CC1 + [H] (hydrogen atom); 93.6
- C-H: NC(=O)C(C[CH]Cl)CC1CC1 + [H] (hydrogen atom); 97.9
- C-H: NC(=O)C([CH]C1CC1)CCCl + [H] (hydrogen atom); 98.2
- C-H: NC(=O)C([CH]CCl)CC1CC1 + [H] (hydrogen atom); 99.3
- C-C: [CH2]C(CCCl)C(N)=O + [CH]1CC1; 99.8
- C-N: [NH2] (amino radical) + O=[C]C(CCCl)CC1CC1; 100.8
- C-H: NC(=O)C(CCCl)C[C]1CC1 + [H] (hydrogen atom); 106.6
- C-H: NC(=O)C(CCCl)CC1[CH]C1 + [H] (hydrogen atom); 108.9
- N-H: [NH]C(=O)C(CCCl)CC1CC1 + [H] (hydrogen atom); 113.8

NC(=O)C(CCCl)Cc1ccccc1:

- C-C: NC(=O)[CH]CCCl + [CH2]c1ccccc1 (benzyl radical); 73.7
- C-C: NC(=O)[CH]Cc1ccccc1 + [CH2]CCl; 85.4
- C-Cl: [CH2]CC(Cc1ccccc1)C(N)=O + [Cl] (chlorine atom); 86.2
- C-C: N[C]=O + ClCC[CH]Cc1ccccc1; 88.7
- C-H: NC(=O)C([CH]c1ccccc1)CCCl + [H] (hydrogen atom); 89.3
- C-C: [CH2]C(Cc1ccccc1)C(N)=O + [CH2]Cl; 90.7
- C-H: NC(=O)[C](CCCl)Cc1ccccc1 + [H] (hydrogen atom); 93.6
- C-H: NC(=O)C(C[CH]Cl)Cc1ccccc1 + [H] (hydrogen atom); 97.9
- C-H: NC(=O)C([CH]CCl)Cc1ccccc1 + [H] (hydrogen atom); 98.7
- C-N: [NH2] (amino radical) + O=[C]C(CCCl)Cc1ccccc1; 101.1
- C-C: [CH2]C(CCCl)C(N)=O + [c]1ccccc1 (phenyl radical); 104.8
- C-H: NC(=O)C(CCCl)Cc1c[c]ccc1 + [H] (hydrogen atom); 112.5
- C-H: NC(=O)C(CCCl)Cc1cc[c]cc1 + [H] (hydrogen atom); 112.9
- C-H: NC(=O)C(CCCl)Cc1[c]cccc1 + [H] (hydrogen atom); 113.4
- N-H: [NH]C(=O)C(CCCl)Cc1ccccc1 + [H] (hydrogen atom); 113.9

NC(=O)C(CS)CCCc1ccccc1:

- C-S: [CH2]C(CCCc1ccccc1)C(N)=O + [SH] (sulfanyl radical); 75.8
- C-C: [CH2]CC(CS)C(N)=O + [CH2]c1ccccc1 (benzyl radical); 77.5
- C-C: NC(=O)[CH]CCCc1ccccc1 + [CH2]S; 78.1
- C-C: NC(=O)[CH]CS + [CH2]CCc1ccccc1; 82.8
- C-C: N[C]=O + SC[CH]CCCc1ccccc1; 85.0
- S-H: NC(=O)C(C[S])CCCc1ccccc1 + [H] (hydrogen atom); 86.3
- C-H: NC(=O)C(CS)CC[CH]c1ccccc1 + [H] (hydrogen atom); 88.1
- C-H: NC(=O)[C](CS)CCCc1ccccc1 + [H] (hydrogen atom); 89.9
- C-C: [CH2]C(CS)C(N)=O + [CH2]Cc1ccccc1; 89.9
- C-H: NC(=O)C([CH]S)CCCc1ccccc1 + [H] (hydrogen atom); 93.4
- C-H: NC(=O)C(CS)C[CH]Cc1ccccc1 + [H] (hydrogen atom); 97.8
- C-H: NC(=O)C([CH]CCc1ccccc1)CS + [H] (hydrogen atom); 99.0
- C-N: [NH2] (amino radical) + O=[C]C(CS)CCCc1ccccc1; 99.3
- C-C: [CH2]CCC(CS)C(N)=O + [c]1ccccc1 (phenyl radical); 102.8
- C-H: NC(=O)C(CS)CCCc1[c]cccc1 + [H] (hydrogen atom); 112.4
- C-H: NC(=O)C(CS)CCCc1c[c]ccc1 + [H] (hydrogen atom); 112.6
- C-H: NC(=O)C(CS)CCCc1cc[c]cc1 + [H] (hydrogen atom); 112.9
- N-H: [NH]C(=O)C(CS)CCCc1ccccc1 + [H] (hydrogen atom); 113.0